Calculated reaction enthalpies from bond strengths (isolated molecules, 298.15 K, bond dissociation enthalpies in kJ/mol, from a machine-learned potential, ±2 kJ/mol)

O=C1C=C(C2CO2)C(=O)O1 + hydrogen peroxide, OO → hydroxyoxirane, OC1CO1 + O=C1C=C(O)C(=O)O1: ΔH -253.7 kJ/mol
  broken: C-C in O=C1C=C(C2CO2)C(=O)O1 487.7, O-O in hydrogen peroxide, OO 209.5
  formed: C-O in hydroxyoxirane, OC1CO1 441.5, C-O in O=C1C=C(O)C(=O)O1 509.4

CCCC(CC=O)S(C)=O + hydrogen chloride, Cl → CS(=O)C(CC=O)CCCl + methane, C: ΔH 19.8 kJ/mol
  broken: C-C in CCCC(CC=O)S(C)=O 377.1, Cl-H in hydrogen chloride, Cl 431.1
  formed: C-Cl in CS(=O)C(CC=O)CCCl 350.4, C-H in methane, C 438.0